**Calculated enthalpies of isomers of C4H7NO (isolated molecules, 298.15 K, machine-learned potential, ±0.007 eV)**

isomer,enthalpy above the lowest of these (eV)
C/C=N/CC=O,0.000
C/C=N\CC=O,0.131